Molecules relaxed and distorted: calculated positions (Å); atoms in the order of the SMILES, hydrogens last

## C[C@@H]1NC(=O)[C@@H]1C(F)F

Relaxed:
{"atoms": ["C", "C", "N", "C", "O", "C", "C", "F", "F", "H", "H", "H", "H", "H", "H", "H"],
 "positions": [[-0.82, 0.673, -1.43], [-0.838, 0.474, 0.068], [-0.033, 1.431, 0.843], [0.729, 0.5, 1.483], [1.594, 0.563, 2.314], [0.02, -0.644, 0.731], [0.916, -1.513, -0.102], [0.17, -2.29, -0.936], [1.742, -0.771, -0.884], [-1.317, -0.16, -1.925], [-1.358, 1.587, -1.683], [0.195, 0.749, -1.808], [-1.867, 0.429, 0.427], [-0.12, 2.422, 0.991], [-0.551, -1.282, 1.402], [1.538, -2.167, 0.507]]}

25.1 kcal/mol higher:
{"atoms": ["C", "C", "N", "C", "O", "C", "C", "F", "F", "H", "H", "H", "H", "H", "H", "H"],
 "positions": [[-0.815, 0.665, -1.456], [-0.846, 0.457, 0.028], [-0.029, 1.528, 0.822], [0.721, 0.523, 1.435], [1.617, 0.559, 2.269], [-0.023, -0.57, 0.739], [0.888, -1.477, -0.132], [0.184, -2.325, -0.893], [1.736, -0.856, -0.916], [-1.359, -0.196, -1.868], [-1.328, 1.587, -1.689], [0.235, 0.771, -1.775], [-1.851, 0.411, 0.358], [-0.152, 2.393, 0.981], [-0.55, -1.35, 1.392], [1.53, -2.213, 0.528]]}

## C=C(C)C/N=C(/CCC(C)=O)OC

Relaxed:
{"atoms": ["C", "C", "C", "C", "N", "C", "C", "C", "C", "C", "O", "O", "C", "H", "H", "H", "H", "H", "H", "H", "H", "H", "H", "H", "H", "H", "H", "H", "H", "H"],
 "positions": [[1.537, 3.112, 1.216], [1.24, 1.817, 1.338], [2.28, 0.753, 1.508], [-0.183, 1.333, 1.317], [-0.384, 0.474, 0.153], [-1.348, -0.344, 0.158], [-1.567, -1.262, -1.014], [-0.555, -0.987, -2.109], [0.858, -1.323, -1.669], [1.952, -0.449, -2.211], [1.076, -2.267, -0.94], [-2.205, -0.409, 1.211], [-3.194, -1.432, 1.237], [2.563, 3.457, 1.235], [0.762, 3.856, 1.098], [2.186, 0.285, 2.49], [3.286, 1.16, 1.415], [2.146, -0.036, 0.769], [-0.867, 2.181, 1.261], [-0.406, 0.794, 2.242], [-1.466, -2.296, -0.68], [-2.582, -1.139, -1.394], [-0.601, 0.052, -2.428], [-0.775, -1.615, -2.979], [1.826, 0.547, -1.786], [1.859, -0.359, -3.294], [2.926, -0.851, -1.948], [-2.741, -2.422, 1.226], [-3.89, -1.335, 0.407], [-3.731, -1.294, 2.17]]}

179.8 kcal/mol higher:
{"atoms": ["C", "C", "C", "C", "N", "C", "C", "C", "C", "C", "O", "O", "C", "H", "H", "H", "H", "H", "H", "H", "H", "H", "H", "H", "H", "H", "H", "H", "H", "H"],
 "positions": [[1.465, 3.105, 1.176], [1.283, 1.971, 1.175], [2.269, 0.701, 1.478], [-0.197, 1.402, 1.304], [-0.452, 0.467, 0.148], [-1.259, -0.32, 0.016], [-1.602, -1.147, -1.175], [-0.586, -0.993, -2.218], [0.864, -1.299, -1.701], [1.992, -0.333, -2.218], [1.197, -2.249, -0.953], [-2.082, -0.483, 1.256], [-3.138, -1.422, 1.334], [2.562, 3.5, 1.275], [0.663, 3.805, 1.096], [2.24, 0.312, 2.457], [3.184, 1.298, 1.317], [2.271, -0.114, 0.682], [-0.927, 2.099, 1.176], [-0.355, 0.827, 2.242], [-1.33, -2.252, -0.692], [-2.395, -1.039, -1.248], [-0.678, 0.041, -2.466], [-0.816, -1.587, -3.021], [1.736, 0.524, -1.839], [1.878, -0.463, -3.211], [2.946, -0.853, -1.925], [-2.727, -2.427, 1.198], [-3.909, -1.317, 0.442], [-3.745, -1.267, 2.201]]}

## CS(=O)(=O)CC[C@@H](Cl)CC(=O)O

92.2 kcal/mol higher:
{"atoms": ["C", "S", "O", "O", "C", "C", "C", "Cl", "C", "C", "O", "O", "H", "H", "H", "H", "H", "H", "H", "H", "H", "H", "H"],
 "positions": [[0.473, -2.674, -2.005], [-0.22, -1.988, -0.51], [-1.402, -1.496, -0.719], [0.12, -2.926, 0.344], [0.945, -0.656, -0.252], [0.857, 0.019, 1.231], [-0.582, 0.469, 1.531], [-0.492, 1.204, 3.145], [-1.091, 1.403, 0.434], [-0.282, 2.58, 0.139], [0.801, 2.611, -0.241], [-0.991, 3.859, 0.417], [-0.399, -3.429, -2.338], [0.581, -1.955, -2.833], [1.608, -3.015, -1.913], [0.754, 0.044, -1.122], [2.022, -1.005, -0.366], [1.597, 0.825, 1.198], [0.906, -0.869, 1.792], [-1.296, -0.386, 1.512], [-1.327, 0.989, -0.58], [-2.261, 1.871, 0.755], [-0.34, 4.518, 0.237]]}

Relaxed:
{"atoms": ["C", "S", "O", "O", "C", "C", "C", "Cl", "C", "C", "O", "O", "H", "H", "H", "H", "H", "H", "H", "H", "H", "H", "H"],
 "positions": [[0.498, -2.645, -2.111], [-0.1, -1.998, -0.582], [-1.428, -1.492, -0.81], [0.113, -2.981, 0.441], [0.975, -0.622, -0.263], [0.787, -0.063, 1.145], [-0.61, 0.468, 1.452], [-0.538, 1.243, 3.074], [-1.205, 1.457, 0.457], [-0.325, 2.651, 0.203], [0.798, 2.596, -0.233], [-0.933, 3.811, 0.498], [-0.178, -3.455, -2.372], [0.462, -1.866, -2.868], [1.507, -3.024, -1.972], [0.793, 0.131, -1.027], [1.994, -0.997, -0.369], [1.506, 0.744, 1.265], [1.02, -0.836, 1.875], [-1.312, -0.353, 1.558], [-1.353, 0.935, -0.488], [-2.175, 1.785, 0.82], [-0.296, 4.511, 0.304]]}

## COc1ccc(/C=C/C=C\[C@@H]2CO2)cc1

261.5 kcal/mol higher:
{"atoms": ["C", "O", "C", "C", "C", "C", "C", "C", "C", "C", "C", "C", "O", "C", "C", "H", "H", "H", "H", "H", "H", "H", "H", "H", "H", "H", "H", "H", "H"],
 "positions": [[1.598, 3.859, 3.881], [0.401, 3.471, 3.178], [0.658, 2.53, 2.325], [1.734, 1.948, 1.931], [1.918, 0.941, 1.096], [0.776, 0.612, 0.368], [0.987, -0.67, -0.483], [0.035, -1.304, -1.342], [0.261, -2.166, -2.274], [-0.557, -3.141, -3.1], [-2.209, -2.754, -2.746], [-3.081, -3.838, -3.077], [-2.799, -2.677, -4.145], [-0.266, 1.141, 0.742], [-0.518, 2.114, 1.565], [1.235, 4.668, 4.686], [2.069, 3.132, 4.815], [2.489, 4.426, 3.407], [2.814, 2.11, 2.613], [2.845, 0.491, 0.852], [1.992, -0.933, -0.842], [-0.942, -1.115, -1.192], [1.442, -2.465, -2.44], [-0.29, -3.644, -3.647], [-2.538, -1.755, -2.133], [-4.072, -3.989, -2.534], [-2.769, -4.818, -3.39], [-1.17, 0.892, -0.015], [-1.537, 2.565, 1.541]]}

Relaxed:
{"atoms": ["C", "O", "C", "C", "C", "C", "C", "C", "C", "C", "C", "C", "O", "C", "C", "H", "H", "H", "H", "H", "H", "H", "H", "H", "H", "H", "H", "H", "H"],
 "positions": [[1.57, 3.916, 3.989], [0.448, 3.517, 3.225], [0.645, 2.53, 2.315], [1.858, 1.889, 2.092], [1.933, 0.89, 1.123], [0.826, 0.505, 0.37], [0.968, -0.562, -0.617], [-0.022, -1.158, -1.306], [0.232, -2.215, -2.263], [-0.69, -2.905, -2.956], [-2.147, -2.722, -2.87], [-3.05, -3.865, -3.05], [-2.866, -2.921, -4.101], [-0.386, 1.173, 0.61], [-0.479, 2.165, 1.565], [1.222, 4.716, 4.634], [1.944, 3.092, 4.599], [2.371, 4.288, 3.348], [2.741, 2.151, 2.653], [2.881, 0.394, 0.955], [1.983, -0.909, -0.785], [-1.048, -0.853, -1.141], [1.275, -2.467, -2.421], [-0.37, -3.674, -3.647], [-2.517, -1.888, -2.29], [-4.026, -3.849, -2.581], [-2.622, -4.842, -3.234], [-1.266, 0.921, 0.035], [-1.409, 2.682, 1.746]]}